Computed reaction enthalpies from bond strengths (isolated molecules, 298.15 K, bond dissociation enthalpies in kJ/mol, ±2 kJ/mol)

CC(C)C1CCCC1Br + N -> NC1CCCC1Br + CCC; broken C-C in CC(C)C1CCCC1Br 343, N-H in N 449; formed C-N in NC1CCCC1Br 341, C-H in CCC 412; ΔH 792 - 753 = 39 kJ/mol